# Conformers (computed, gas phase, atoms numbered as in the SMILES, hydrogens last, machine-learned potential, ±0.1 kcal/mol)

## CC(C)(C)N[C@H]1CC[C@H](C(=O)Oc2ccncc2)[C@H]2CCC[C@H]21

| conformer | shape | relative energy (kcal/mol) |
| --- | --- | --- |
| 1 | C1-C2-N5-C6 -180°; C2-N5-C6-C7 109°; C8-C9-C10-O11 -64°; C9-C10-O12-C13 177°; C10-O12-C13-C14 -55°; N5 on C6 equatorial; C10 on C9 equatorial; C20 on C19 equatorial; C22 on C23 axial | 0.00 |
| 2 | C1-C2-N5-C6 -53°; C2-N5-C6-C7 101°; C8-C9-C10-O11 114°; C9-C10-O12-C13 178°; C10-O12-C13-C14 -59°; N5 on C6 equatorial; C10 on C9 equatorial; C20 on C19 equatorial; C22 on C23 axial | 0.43 |
| 3 | C1-C2-N5-C6 -44°; C2-N5-C6-C7 167°; C8-C9-C10-O11 -92°; C9-C10-O12-C13 -172°; C10-O12-C13-C14 51°; N5 on C6 equatorial; C10 on C9 equatorial; C20 on C19 equatorial; C22 on C23 axial | 0.90 |
| 4 | C1-C2-N5-C6 -35°; C2-N5-C6-C7 161°; C8-C9-C10-O11 124°; C9-C10-O12-C13 179°; C10-O12-C13-C14 -48°; N5 on C6 equatorial; C10 on C9 equatorial; C20 on C19 equatorial; C22 on C23 axial | 0.95 |
| 5 | C1-C2-N5-C6 33°; C2-N5-C6-C7 71°; C8-C9-C10-O11 -100°; C9-C10-O12-C13 -175°; C10-O12-C13-C14 -139°; N5 on C6 equatorial; C10 on C9 equatorial; C20 on C19 equatorial; C22 on C23 axial | 1.13 |

## CC(C)(C)N[C@H]1CC[C@H](C(=O)Oc2ccncc2)[C@@H]2CCC[C@@H]21

| conformer | shape | relative energy (kcal/mol) |
| --- | --- | --- |
| 1 | C1-C2-N5-C6 -178°; C2-N5-C6-C7 103°; C8-C9-C10-O11 -11°; C9-C10-O12-C13 174°; C10-O12-C13-C14 -49°; N5 on C6 equatorial; C10 on C9 equatorial; C20 on C19 axial; C22 on C23 equatorial | 0.00 |
| 2 | C1-C2-N5-C6 -51°; C2-N5-C6-C7 97°; C8-C9-C10-O11 -13°; C9-C10-O12-C13 175°; C10-O12-C13-C14 134°; N5 on C6 equatorial; C10 on C9 equatorial; C20 on C19 axial; C22 on C23 equatorial | 0.05 |
| 3 | C1-C2-N5-C6 -177°; C2-N5-C6-C7 102°; C8-C9-C10-O11 -14°; C9-C10-O12-C13 176°; C10-O12-C13-C14 -134°; N5 on C6 equatorial; C10 on C9 equatorial; C20 on C19 axial; C22 on C23 equatorial | 0.18 |
| 4 | C1-C2-N5-C6 -178°; C2-N5-C6-C7 103°; C8-C9-C10-O11 152°; C9-C10-O12-C13 -176°; C10-O12-C13-C14 -58°; N5 on C6 equatorial; C10 on C9 equatorial; C20 on C19 axial; C22 on C23 equatorial | 1.13 |
| 5 | C1-C2-N5-C6 -59°; C2-N5-C6-C7 103°; C8-C9-C10-O11 153°; C9-C10-O12-C13 -175°; C10-O12-C13-C14 48°; N5 on C6 equatorial; C10 on C9 equatorial; C20 on C19 axial; C22 on C23 equatorial | 1.17 |

## CC(C)(C)N[C@H]1CC[C@H]2CCC[C@H](F)[C@]21Cl

| conformer | shape | relative energy (kcal/mol) |
| --- | --- | --- |
| 1 | C1-C2-N5-C6 65°; C2-N5-C6-C7 99°; C8 on C9 axial; F14 on C13 equatorial; Cl16 on C15 axial; C6 on C15 equatorial | 0.00 |
| 2 | C1-C2-N5-C6 167°; C2-N5-C6-C7 85°; C8 on C9 axial; F14 on C13 equatorial; Cl16 on C15 axial; C6 on C15 equatorial | 0.79 |
| 3 | C1-C2-N5-C6 -49°; C2-N5-C6-C7 92°; C8 on C9 axial; F14 on C13 equatorial; Cl16 on C15 axial; C6 on C15 equatorial | 2.53 |
| 4 | C1-C2-N5-C6 165°; C2-N5-C6-C7 65°; C8 on C9 axial; F14 on C13 equatorial; Cl16 on C15 axial; C6 on C15 equatorial | 2.57 |
| 5 | C1-C2-N5-C6 95°; C2-N5-C6-C7 150°; C8 on C9 axial; F14 on C13 equatorial; Cl16 on C15 axial; C6 on C15 equatorial | 4.17 |